## Conformers (calculated, gas phase, atoms numbered as in the SMILES, hydrogens last, from a machine-learned potential, ±0.4 kJ/mol)

### CC(=O)OCC(=O)/C=C(\O)C1CCC1

| conformer | shape | ΔE (kJ/mol) |
| --- | --- | --- |
| 1 | C1-C2-O4-C5 173°; C2-O4-C5-C6 -73°; O4-C5-C6-O7 -4°; C5-C6-C8-C9 180°; C8-C9-O10-H21 0°; hydrogen bond O10-H···O7 1.67 Å | 0.0 |
| 2 | C1-C2-O4-C5 172°; C2-O4-C5-C6 -73°; O4-C5-C6-O7 -3°; C5-C6-C8-C9 179°; C8-C9-O10-H21 0°; hydrogen bond O10-H···O7 1.67 Å | 2.3 |
| 3 | C1-C2-O4-C5 -172°; C2-O4-C5-C6 74°; O4-C5-C6-O7 3°; C5-C6-C8-C9 180°; C8-C9-O10-H21 0°; hydrogen bond O10-H···O7 1.68 Å | 2.5 |
| 4 | C1-C2-O4-C5 -173°; C2-O4-C5-C6 74°; O4-C5-C6-O7 3°; C5-C6-C8-C9 -180°; C8-C9-O10-H21 0°; hydrogen bond O10-H···O7 1.66 Å | 3.9 |

### Oc1cocc1C(F)(F)F

| conformer | shape | ΔE (kJ/mol) |
| --- | --- | --- |
| 1 | H11-O1-C2-C3 179°; C5-C6-C7-F8 -180° | 0.0 |
| 2 | H11-O1-C2-C3 -1°; C5-C6-C7-F8 0° | 1.1 |